**Computed deprotonation enthalpies (isolated molecules, 298.15 K, ±0.6 kcal/mol)**

[N-]=[N+]=NC(=O)CC=CCc1ccccc1:

| ion formed | atom | deprotonation enthalpy (kcal/mol) |
| --- | --- | --- |
| [N-]=[N+]=NC(=O)[CH-]C=CCc1ccccc1 | C | 340.5 |

CCCCC(C)C(=O)OC:

| ion formed | atom | deprotonation enthalpy (kcal/mol) |
| --- | --- | --- |
| CCCC[C-](C)C(=O)OC | C | 371.7 |

CC(=O)Nc1ccc2nc(F)[nH]c2c1:

| ion formed | atom | deprotonation enthalpy (kcal/mol) |
| --- | --- | --- |
| CC(=O)Nc1ccc2nc(F)[n-]c2c1 | N | 330.2 |
| CC(=O)[N-]c1ccc2nc(F)[nH]c2c1 | N | 344.9 |
| [CH2-]C(=O)Nc1ccc2nc(F)[nH]c2c1 | C | 366.4 |